Conformers (computed, gas phase, atoms numbered as in the SMILES, hydrogens last, ±0.1 kcal/mol):

C[Si](C)(C)/C=C/C=C\S(C)(=O)=O:

{"conformer": "1", "shape": "C1-Si2-C5-C6 123°; C5-C6-C7-C8 176°; C7-C8-S9-C10 -80°", "relative_energy_kcal_per_mol": 0.00}
{"conformer": "2", "shape": "C1-Si2-C5-C6 -121°; C5-C6-C7-C8 179°; C7-C8-S9-C10 -95°", "relative_energy_kcal_per_mol": 0.01}
{"conformer": "3", "shape": "C1-Si2-C5-C6 -51°; C5-C6-C7-C8 174°; C7-C8-S9-C10 -82°", "relative_energy_kcal_per_mol": 1.00}
{"conformer": "4", "shape": "C1-Si2-C5-C6 180°; C5-C6-C7-C8 -180°; C7-C8-S9-C10 -179°", "relative_energy_kcal_per_mol": 2.77}
{"conformer": "5", "shape": "C1-Si2-C5-C6 119°; C5-C6-C7-C8 38°; C7-C8-S9-C10 53°", "relative_energy_kcal_per_mol": 4.15}

C[Si](C)(C)/C=C\C=C/S(C)(=O)=O:

{"conformer": "1", "shape": "C1-Si2-C5-C6 179°; C5-C6-C7-C8 177°; C7-C8-S9-C10 -87°", "relative_energy_kcal_per_mol": 0.00}
{"conformer": "2", "shape": "C1-Si2-C5-C6 177°; C5-C6-C7-C8 -174°; C7-C8-S9-C10 78°", "relative_energy_kcal_per_mol": 0.00}
{"conformer": "3", "shape": "C1-Si2-C5-C6 61°; C5-C6-C7-C8 -180°; C7-C8-S9-C10 -180°", "relative_energy_kcal_per_mol": 1.74}

C[Si](C)(C)/C=C\C=C\S(C)(=O)=O:

{"conformer": "1", "shape": "C1-Si2-C5-C6 62°; C5-C6-C7-C8 180°; C7-C8-S9-C10 111°", "relative_energy_kcal_per_mol": 0.00}
{"conformer": "2", "shape": "C1-Si2-C5-C6 63°; C5-C6-C7-C8 178°; C7-C8-S9-C10 -112°", "relative_energy_kcal_per_mol": 0.00}
{"conformer": "3", "shape": "C1-Si2-C5-C6 149°; C5-C6-C7-C8 43°; C7-C8-S9-C10 -118°", "relative_energy_kcal_per_mol": 3.22}

COC(CC(C)(C)C)(OC)c1ccccc1:

{"conformer": "1", "shape": "C1-O2-C3-C4 180°; O2-C3-C4-C5 175°; C3-C4-C5-C6 50°; O2-C3-O9-C10 56°; O2-C3-C11-C12 133°", "relative_energy_kcal_per_mol": 0.00}
{"conformer": "2", "shape": "C1-O2-C3-C4 -167°; O2-C3-C4-C5 -71°; C3-C4-C5-C6 -74°; O2-C3-O9-C10 -62°; O2-C3-C11-C12 19°", "relative_energy_kcal_per_mol": 1.79}
{"conformer": "3", "shape": "C1-O2-C3-C4 179°; O2-C3-C4-C5 0°; C3-C4-C5-C6 180°; O2-C3-O9-C10 57°; O2-C3-C11-C12 -44°", "relative_energy_kcal_per_mol": 3.74}

OCCC1(CCO)CCCNCC1:

{"conformer": "1", "shape": "H14-O1-C2-C3 175°; O1-C2-C3-C4 76°; C2-C3-C4-C5 -59°; C3-C4-C5-C6 -67°; C4-C5-C6-O7 61°; hydrogen bond O7-H···O1 1.95 Å", "relative_energy_kcal_per_mol": 0.00}
{"conformer": "2", "shape": "H14-O1-C2-C3 -172°; O1-C2-C3-C4 -75°; C2-C3-C4-C5 60°; C3-C4-C5-C6 67°; C4-C5-C6-O7 -62°; hydrogen bond O7-H···O1 1.96 Å", "relative_energy_kcal_per_mol": 0.39}
{"conformer": "3", "shape": "H14-O1-C2-C3 66°; O1-C2-C3-C4 -62°; C2-C3-C4-C5 -161°; C3-C4-C5-C6 -48°; C4-C5-C6-O7 -177°; hydrogen bond O1-H···N11 1.88 Å", "relative_energy_kcal_per_mol": 2.71}
{"conformer": "4", "shape": "H14-O1-C2-C3 176°; O1-C2-C3-C4 175°; C2-C3-C4-C5 -52°; C3-C4-C5-C6 -50°; C4-C5-C6-O7 179°", "relative_energy_kcal_per_mol": 3.08}
{"conformer": "5", "shape": "H14-O1-C2-C3 66°; O1-C2-C3-C4 -61°; C2-C3-C4-C5 -163°; C3-C4-C5-C6 -49°; C4-C5-C6-O7 83°; hydrogen bond O1-H···N11 1.90 Å", "relative_energy_kcal_per_mol": 3.90}

CP(C)C[C@@H](CC=O)C(N)=O:

{"conformer": "1", "shape": "C1-P2-C4-C5 79°; P2-C4-C5-C6 68°; C4-C5-C6-C7 -160°; C5-C6-C7-O8 2°; C4-C5-C9-N10 148°; hydrogen bond N10-H···O8 2.17 Å", "relative_energy_kcal_per_mol": 0.00}
{"conformer": "2", "shape": "C1-P2-C4-C5 75°; P2-C4-C5-C6 65°; C4-C5-C6-C7 -160°; C5-C6-C7-O8 2°; C4-C5-C9-N10 146°; hydrogen bond N10-H···O8 2.19 Å", "relative_energy_kcal_per_mol": 0.02}
{"conformer": "3", "shape": "C1-P2-C4-C5 176°; P2-C4-C5-C6 153°; C4-C5-C6-C7 -72°; C5-C6-C7-O8 -4°; C4-C5-C9-N10 61°", "relative_energy_kcal_per_mol": 0.40}
{"conformer": "4", "shape": "C1-P2-C4-C5 -56°; P2-C4-C5-C6 161°; C4-C5-C6-C7 -162°; C5-C6-C7-O8 2°; C4-C5-C9-N10 148°; hydrogen bond N10-H···O8 2.16 Å", "relative_energy_kcal_per_mol": 1.24}
{"conformer": "5", "shape": "C1-P2-C4-C5 -79°; P2-C4-C5-C6 151°; C4-C5-C6-C7 54°; C5-C6-C7-O8 -99°; C4-C5-C9-N10 59°", "relative_energy_kcal_per_mol": 2.25}